**Conformers of CO/C(Cc1ccco1)=N\CC(C)(C)C, calculated (gas phase, atoms numbered as in the SMILES, hydrogens last, ±0.004 eV)**

conformer: shape, ΔE (eV)
1: C1-O2-C3-C4 7°; O2-C3-C4-C5 74°; C3-C4-C5-C6 27°; C3-N10-C11-C12 -178°; N10-C11-C12-C13 -180°, 0.000
2: C1-O2-C3-C4 4°; O2-C3-C4-C5 77°; C3-C4-C5-C6 26°; C3-N10-C11-C12 -166°; N10-C11-C12-C13 60°, 0.003
3: C1-O2-C3-C4 11°; O2-C3-C4-C5 70°; C3-C4-C5-C6 31°; C3-N10-C11-C12 109°; N10-C11-C12-C13 177°, 0.038